Calculated proton affinities (isolated molecules, 298.15 K, ±0.5 kcal/mol):

CN1CCC(Br)CC1

ion formed,atom,proton affinity (kcal/mol)
C[NH+]1CCC(Br)CC1,N,227.8

C=Cc1ccc(C(C)CCN)c(C)c1

ion formed,atom,proton affinity (kcal/mol)
C=Cc1ccc(C(C)CC[NH3+])c(C)c1,N,230.2

C=Cc1cc2cccc(C(=O)O)c2[nH]1

ion formed,atom,proton affinity (kcal/mol)
C=Cc1cc2cccc(C(O)=[OH+])c2[nH]1,O,201.3

CC(=O)Nc1csnn1

ion formed,atom,proton affinity (kcal/mol)
CC(=O)Nc1csn[nH+]1,N,213.1
CC(=[OH+])Nc1csnn1,O,210.6
CC(=O)Nc1cs[nH+]n1,N,204.8

N#Cc1c[nH]c(C2CC2)n1

ion formed,atom,proton affinity (kcal/mol)
N#Cc1c[nH]c(C2CC2)[nH+]1,N,217.8
[NH+]#Cc1c[nH]c(C2CC2)n1,N,200.0

CSc1cncnc1CSc1cccc([N+](=O)[O-])c1

ion formed,atom,proton affinity (kcal/mol)
CSc1cnc[nH+]c1CSc1cccc([N+](=O)[O-])c1,N,222.7
CSc1c[nH+]cnc1CSc1cccc([N+](=O)[O-])c1,N,219.7
C[SH+]c1cncnc1CSc1cccc([N+](=O)[O-])c1,S,197.1

N[SiH2]CCCO

ion formed,atom,proton affinity (kcal/mol)
[NH3+][SiH2]CCCO,N,225.0

O=CC1CCC(CO)C1

ion formed,atom,proton affinity (kcal/mol)
OCC1CCC(C=[OH+])C1,O,195.8